Torsional energies (calculated, gas phase, the rest relaxed at each angle, atoms numbered as in the SMILES, hydrogens last, machine-learned potential, ±0.4 kJ/mol):

COC(=O)/C=C/[SiH3]:

O2-C3-C5-C6 angle (degrees),torsional energy (kJ/mol)
0,3
15,4
30,6
45,11
60,16
75,21
90,23
105,22
120,16
135,10
150,5
165,1
180,0
195,1
210,5
225,10
240,16
255,22
270,23
285,21
300,16
315,11
330,6
345,4

CC(=O)CN:

C1-C2-C4-N5 angle (degrees),torsional energy (kJ/mol)
0,12
15,12
30,12
45,12
60,12
75,12
90,12
105,12
120,11
135,8
150,4
165,1
180,0
195,1
210,4
225,8
240,11
255,12
270,12
285,12
300,12
315,12
330,12
345,12

C#CC[C@@H](O)Cl:

C2-C3-C4-O5 angle (degrees),torsional energy (kJ/mol)
0,25
15,22
30,14
45,6
60,1
75,1
90,5
105,10
120,13
135,10
150,5
165,0
180,0
195,4
210,12
225,20
240,23
255,20
270,14
285,7
300,5
315,7
330,14
345,21

C[C@H]1C=C[C@@H](CF)C=C1:

C4-C5-C6-F7 angle (degrees),torsional energy (kJ/mol)
0,24
15,22
30,15
45,7
60,3
75,5
90,11
105,19
120,24
135,21
150,14
165,5
180,0
195,1
210,5
225,11
240,14
255,12
270,7
285,2
300,0
315,4
330,11
345,19